Bond dissociation enthalpies (calculated, isolated molecules, 298.15 K, some bonds left out, ±0.5 kcal/mol):

CC(C)c1cc2cccc(C#N)c2[nH]1

bond  radicals formed                                      bond dissociation enthalpy (kcal/mol)
C-C   methyl radical, [CH3] + C[CH]c1cc2cccc(C#N)c2[nH]1   74.3
C-C   isopropyl radical, C[CH]C + N#Cc1cccc2c[c][nH]c12    109.9
C-C   CC(C)c1cc2ccc[c]c2[nH]1 + [C]#N                      136.9
C-H   [CH2]C(C)c1cc2cccc(C#N)c2[nH]1 + hydrogen atom, [H]  101.7
C-H   C[C](C)c1cc2cccc(C#N)c2[nH]1 + hydrogen atom, [H]    83.2
C-H   CC(C)c1[c]c2cccc(C#N)c2[nH]1 + hydrogen atom, [H]    120.1
C-H   CC(C)c1cc2[c]ccc(C#N)c2[nH]1 + hydrogen atom, [H]    113.2
C-H   CC(C)c1cc2c[c]cc(C#N)c2[nH]1 + hydrogen atom, [H]    113.6
C-H   CC(C)c1cc2cc[c]c(C#N)c2[nH]1 + hydrogen atom, [H]    114.7
N-H   CC(C)C1=Cc2cccc(C#N)c2[N]1 + hydrogen atom, [H]      94.8

CS(=O)(=O)c1ccc(CO)s1

bond  radicals formed                                    bond dissociation enthalpy (kcal/mol)
C-S   methyl radical, [CH3] + O=[S](=O)c1ccc(CO)s1       72.5
C-S   C[S](=O)=O + OCc1cc[c]s1                           85.8
C-C   CS(=O)(=O)c1cc[c]s1 + [CH2]O                       103.8
C-O   [CH2]c1ccc(S(C)(=O)=O)s1 + hydroxyl radical, [OH]  78.3
C-H   [CH2]S(=O)(=O)c1ccc(CO)s1 + hydrogen atom, [H]     103.9
C-H   CS(=O)(=O)c1[c]cc(CO)s1 + hydrogen atom, [H]       117.3
C-H   CS(=O)(=O)c1c[c]c(CO)s1 + hydrogen atom, [H]       115.8
C-H   CS(=O)(=O)c1ccc([CH]O)s1 + hydrogen atom, [H]      81.4
O-H   CS(=O)(=O)c1ccc(C[O])s1 + hydrogen atom, [H]       106.2

O=S(=O)(NCO)c1cccc(C2CC2)c1

bond  radicals formed                                          bond dissociation enthalpy (kcal/mol)
N-S   O=[S](=O)c1cccc(C2CC2)c1 + [NH]CO                        75.6
C-N   [NH]S(=O)(=O)c1cccc(C2CC2)c1 + [CH2]O                    92.0
C-O   [CH2]NS(=O)(=O)c1cccc(C2CC2)c1 + hydroxyl radical, [OH]  95.2
C-S   O=[S](=O)NCO + [c]1cccc(C2CC2)c1                         87.4
C-C   O=S(=O)(NCO)c1c[c]ccc1 + [CH]1CC1                        113.6
N-H   O=S(=O)([N]CO)c1cccc(C2CC2)c1 + hydrogen atom, [H]       106.0
C-H   O=S(=O)(N[CH]O)c1cccc(C2CC2)c1 + hydrogen atom, [H]      95.0
O-H   [O]CNS(=O)(=O)c1cccc(C2CC2)c1 + hydrogen atom, [H]       107.8
C-H   O=S(=O)(NCO)c1[c]ccc(C2CC2)c1 + hydrogen atom, [H]       115.1
C-H   O=S(=O)(NCO)c1c[c]cc(C2CC2)c1 + hydrogen atom, [H]       113.1
C-H   O=S(=O)(NCO)c1cc[c]c(C2CC2)c1 + hydrogen atom, [H]       112.5
C-H   O=S(=O)(NCO)c1cccc([C]2CC2)c1 + hydrogen atom, [H]       97.7
C-H   O=S(=O)(NCO)c1cccc(C2[CH]C2)c1 + hydrogen atom, [H]      109.0
C-H   O=S(=O)(NCO)c1[c]c(C2CC2)ccc1 + hydrogen atom, [H]       114.6

CC(CS(C)(=O)=O)O[N+](=O)[O-]

bond  radicals formed                                        bond dissociation enthalpy (kcal/mol)
C-S   [CH2]C(C)O[N+](=O)[O-] + C[S](=O)=O                    71.1
C-S   CC(C[S](=O)=O)O[N+](=O)[O-] + methyl radical, [CH3]    72.8
C-O   C[CH]CS(C)(=O)=O + [O][N+](=O)[O-]                     80.6
C-H   [CH2]C(CS(C)(=O)=O)O[N+](=O)[O-] + hydrogen atom, [H]  104.0
C-H   CC([CH]S(C)(=O)=O)O[N+](=O)[O-] + hydrogen atom, [H]   100.6
C-H   [CH2]S(=O)(=O)CC(C)O[N+](=O)[O-] + hydrogen atom, [H]  104.4
N-O   CC([O])CS(C)(=O)=O + O=[N+][O-]                        41.1

C#CCNC(=O)C(C=O)CC(C)C

bond  radicals formed                                    bond dissociation enthalpy (kcal/mol)
C-C   [C]#C + [CH2]NC(=O)C(C=O)CC(C)C                    115.6
C-N   C#C[CH2] + CC(C)CC(C=O)C([NH])=O                   83.8
C-N   C#CC[NH] + CC(C)CC([C]=O)C=O                       98.3
C-C   C#CCN[C]=O + CC(C)C[CH]C=O                         77.0
C-C   C#CCNC(=O)[CH]CC(C)C + formyl radical, [CH]=O      76.0
C-C   C#CCNC(=O)[CH]C=O + [CH2]C(C)C                     78.6
C-C   C#CCNC(=O)C([CH2])C=O + isopropyl radical, C[CH]C  88.4
C-C   C#CCNC(=O)C(C=O)C[CH]C + methyl radical, [CH3]     87.4
C-H   [C]#CCNC(=O)C(C=O)CC(C)C + hydrogen atom, [H]      133.2
C-H   C#C[CH]NC(=O)C(C=O)CC(C)C + hydrogen atom, [H]     82.0
N-H   C#CC[N]C(=O)C(C=O)CC(C)C + hydrogen atom, [H]      110.7
C-H   C#CCNC(=O)[C](C=O)CC(C)C + hydrogen atom, [H]      83.5
C-H   C#CCNC(=O)C([C]=O)CC(C)C + hydrogen atom, [H]      89.5
C-H   C#CCNC(=O)C([CH]C(C)C)C=O + hydrogen atom, [H]     98.7
C-H   C#CCNC(=O)C(C=O)C[C](C)C + hydrogen atom, [H]      95.5
C-H   C#CCNC(=O)C(C=O)CC([CH2])C + hydrogen atom, [H]    100.6

N#CC1=CC1c1cccs1

bond  radicals formed                          bond dissociation enthalpy (kcal/mol)
C-C   [C]#N + [C]1=CC1c1cccs1                  124.8
C-C   N#CC1=C[CH]1 + [c]1cccs1                 104.3
C-H   N#CC1=[C]C1c1cccs1 + hydrogen atom, [H]  105.6
C-H   N#CC1=C[C]1c1cccs1 + hydrogen atom, [H]  88.0
C-H   N#CC1=CC1c1[c]ccs1 + hydrogen atom, [H]  115.9
C-H   N#CC1=CC1c1c[c]cs1 + hydrogen atom, [H]  115.5
C-H   N#CC1=CC1c1cc[c]s1 + hydrogen atom, [H]  117.9

O=CCOC(=O)CS

bond  radicals formed                           bond dissociation enthalpy (kcal/mol)
C-C   formyl radical, [CH]=O + [CH2]OC(=O)CS    81.2
C-O   [CH2]C=O + [O]C(=O)CS                     80.2
C-O   [O]CC=O + O=[C]CS                         99.2
C-C   O=[C]OCC=O + [CH2]S                       87.3
C-S   [CH2]C(=O)OCC=O + sulfanyl radical, [SH]  69.2
C-H   O=[C]COC(=O)CS + hydrogen atom, [H]       89.8
C-H   O=C[CH]OC(=O)CS + hydrogen atom, [H]      89.2
C-H   O=CCOC(=O)[CH]S + hydrogen atom, [H]      84.3
S-H   O=CCOC(=O)C[S] + hydrogen atom, [H]       87.9

CC(=O)OCC(=O)OCC(F)(F)F

bond  radicals formed                                   bond dissociation enthalpy (kcal/mol)
C-C   methyl radical, [CH3] + O=[C]OCC(=O)OCC(F)(F)F    96.8
C-O   acetyl radical, C[C]=O + [O]CC(=O)OCC(F)(F)F      101.9
C-O   CC([O])=O + [CH2]C(=O)OCC(F)(F)F                  82.7
C-C   [CH2]OC(C)=O + O=[C]OCC(F)(F)F                    92.2
C-O   CC(=O)OC[C]=O + [O]CC(F)(F)F                      99.7
C-O   CC(=O)OCC([O])=O + [CH2]C(F)(F)F                  89.5
C-C   [CH2]OC(=O)COC(C)=O + F[C](F)F                    96.4
C-F   CC(=O)OCC(=O)OC[C](F)F + fluorine atom, [F]       126.8
C-H   [CH2]C(=O)OCC(=O)OCC(F)(F)F + hydrogen atom, [H]  98.8
C-H   CC(=O)O[CH]C(=O)OCC(F)(F)F + hydrogen atom, [H]   92.8
C-H   CC(=O)OCC(=O)O[CH]C(F)(F)F + hydrogen atom, [H]   100.4